## Isomers of C50 with a closed shell (machine-learned potential, ±4 kcal/mol), computed

| cage | pairs of pentagons that share an edge | roundness (shortest over longest axis) | energy above the lowest C50 cage with a closed shell (kcal/mol) |
| --- | --- | --- | --- |
| C50 no. 261 | 7 | 0.79 | 42.0 |
| C50 no. 240 | 8 | 0.90 | 59.7 |
| C50 no. 257 | 8 | 0.77 | 76.2 |
| C50 no. 165 | 9 | 0.73 | 91.5 |
| C50 no. 152 | 10 | 0.76 | 113.4 |
| C50 no. 137 | 10 | 0.68 | 125.6 |
| C50 no. 76 | 11 | 0.64 | 137.3 |
| C50 no. 19 | 12 | 0.61 | 153.4 |